Molecules in contact (calculated, isolated molecules, best geometry found, against the relaxed molecules far apart, from a machine-learned potential, ±0.1 kcal/mol):

| pair | binding energy (kcal/mol) | closest contact |
| --- | --- | --- |
| OCC/C=N/O with CC=O (acetaldehyde) | 4.2 | H···O 1.94 Å |